Conformers, calculated (gas phase, atoms numbered as in the SMILES, hydrogens last, ±0.1 kcal/mol)

CN(C)c1nc(Cc2ccccc2)c[nH]1:

| conformer | shape | energy above the lowest (kcal/mol) |
| --- | --- | --- |
| 1 | C1-N2-C4-N5 146°; N5-C6-C7-C8 -180°; C6-C7-C8-C9 -88° | 0.00 |
| 2 | C1-N2-C4-N5 145°; N5-C6-C7-C8 -75°; C6-C7-C8-C9 62° | 0.64 |
| 3 | C1-N2-C4-N5 -13°; N5-C6-C7-C8 70°; C6-C7-C8-C9 107° | 0.65 |
| 4 | C1-N2-C4-N5 -18°; N5-C6-C7-C8 67°; C6-C7-C8-C9 -76° | 0.68 |
| 5 | C1-N2-C4-N5 153°; N5-C6-C7-C8 70°; C6-C7-C8-C9 107° | 0.73 |

COC(=O)c1c[nH]c(Br)n1:

| conformer | shape | energy above the lowest (kcal/mol) |
| --- | --- | --- |
| 1 | C1-O2-C3-O4 0°; O2-C3-C5-C6 -180° | 0.00 |
| 2 | C1-O2-C3-O4 0°; O2-C3-C5-C6 0° | 0.84 |
| 3 | C1-O2-C3-O4 0°; O2-C3-C5-C6 0° | 1.93 |
| 4 | C1-O2-C3-O4 -171°; O2-C3-C5-C6 -172° | 7.09 |

15
COC(=O)c1c[nH]c(Br)n1 conformer 1, 0.00 kcal/mol
C 2.5324 1.5856 -0.7384
O 1.6251 0.5060 -0.4953
C 0.4122 0.8919 -0.0996
O 0.0762 2.0441 0.0463
C -0.4926 -0.2412 0.1455
C -1.7932 -0.1153 0.5541
N -2.2600 -1.3974 0.6583
C -1.2288 -2.2174 0.3116
Br -1.4390 -4.0641 0.3206
N -0.1482 -1.5712 -0.0040
H 3.4638 1.1177 -1.0341
H 2.6664 2.1771 0.1635
H 2.1541 2.2260 -1.5307
H -2.3900 0.7515 0.7672
H -3.1784 -1.6933 0.9352

15
COC(=O)c1c[nH]c(Br)n1 conformer 2, 0.84 kcal/mol
C -0.7351 -0.6369 2.8502
O -0.0934 -0.2210 1.6410
C -0.8327 -0.4276 0.5313
O -1.9301 -0.9150 0.5385
C -0.1034 0.0270 -0.6632
C 1.1482 0.5817 -0.7140
N 1.3751 0.8305 -2.0411
C 0.2618 0.4181 -2.7096
Br 0.1502 0.5778 -4.5577
N -0.6504 -0.0701 -1.9271
H -0.9520 -1.7013 2.8164
H -1.6636 -0.0905 2.9924
H -0.0327 -0.4134 3.6448
H 1.8625 0.8078 0.0546
H 2.1956 1.2330 -2.4566

15
COC(=O)c1c[nH]c(Br)n1 conformer 3, 1.93 kcal/mol
C 2.9597 0.4868 -0.3418
O 1.5334 0.5454 -0.2339
C 0.9038 -0.6160 0.0526
O 1.4495 -1.6714 0.2215
C -0.5488 -0.3899 0.1252
C -1.2191 0.7908 -0.0578
N -2.5417 0.4810 0.1119
C -2.5965 -0.8529 0.3842
Br -4.2260 -1.6951 0.6819
N -1.4285 -1.4171 0.4030
H 3.3760 1.1770 0.3862
H 3.2310 0.7999 -1.3459
H 3.3101 -0.5219 -0.1520
H -0.8745 1.7818 -0.2849
H -3.3283 1.1015 0.0498

15
COC(=O)c1c[nH]c(Br)n1 conformer 4, 7.09 kcal/mol
C -2.2470 -1.0661 -0.0021
O -2.2811 0.3555 0.1777
C -1.1763 1.0972 0.3062
O -1.2813 2.2589 0.6131
C 0.1737 0.5298 0.0712
C 1.3096 1.2435 0.3531
N 2.3476 0.4402 -0.0285
C 1.7990 -0.7020 -0.5219
Br 2.8676 -2.0768 -1.1705
N 0.5003 -0.6971 -0.4829
H -1.8955 -1.3256 -0.9944
H -3.2755 -1.3823 0.1330
H -1.6108 -1.5390 0.7401
H 1.4400 2.2238 0.7708
H 3.3296 0.6401 0.0353

COC(=O)c1c[nH]c(C#N)n1:

| conformer | shape | energy above the lowest (kcal/mol) |
| --- | --- | --- |
| 1 | C1-O2-C3-O4 0°; O2-C3-C5-C6 -180° | 0.00 |
| 2 | C1-O2-C3-O4 0°; O2-C3-C5-C6 -1° | 0.97 |
| 3 | C1-O2-C3-O4 0°; O2-C3-C5-C6 0° | 2.04 |
| 4 | C1-O2-C3-O4 -171°; O2-C3-C5-C6 -172° | 7.29 |

16
COC(=O)c1c[nH]c(C#N)n1 conformer 1, 0.00 kcal/mol
C 2.9168 0.0418 -1.5635
O 1.7881 0.3309 -0.7300
C 0.7964 -0.5500 -0.8316
O 0.8091 -1.5209 -1.5508
C -0.3481 -0.2197 0.0361
C -1.4974 -0.9690 0.1171
N -2.2865 -0.3206 1.0146
C -1.5921 0.7796 1.4353
C -2.1375 1.6878 2.3880
N -2.6249 2.3939 3.1651
N -0.4157 0.8706 0.8628
H 3.6203 0.8456 -1.3840
H 3.3484 -0.9179 -1.2917
H 2.6164 0.0156 -2.6074
H -1.7890 -1.8752 -0.3798
H -3.2045 -0.5924 1.3200

16
COC(=O)c1c[nH]c(C#N)n1 conformer 2, 0.97 kcal/mol
C 2.1554 1.1843 -2.2162
O 1.4000 0.3551 -1.3257
C 0.4423 1.0142 -0.6451
O 0.2235 2.1890 -0.7533
C -0.2871 0.0860 0.2388
C -0.0817 -1.2664 0.3803
N -0.9976 -1.6759 1.2993
C -1.7088 -0.5690 1.6716
C -2.7591 -0.6467 2.6317
N -3.6027 -0.7685 3.4149
N -1.3054 0.5115 1.0495
H 1.5022 1.6255 -2.9641
H 2.8814 0.5268 -2.6797
H 2.6509 1.9774 -1.6632
H 0.6172 -1.9344 -0.0863
H -1.1302 -2.6090 1.6477

16
COC(=O)c1c[nH]c(C#N)n1 conformer 3, 2.04 kcal/mol
C -1.8928 2.1248 1.7088
O -0.8491 1.2997 1.1758
C -1.1788 0.5167 0.1275
O -2.2618 0.4621 -0.3841
C -0.0015 -0.2640 -0.2984
C 1.2598 -0.2404 0.2489
N 1.9896 -1.1197 -0.4897
C 1.1508 -1.6321 -1.4402
C 1.6021 -2.5899 -2.3941
N 2.0216 -3.3636 -3.1458
N -0.0590 -1.1362 -1.3525
H -2.0547 1.8308 2.7417
H -2.8024 1.9989 1.1317
H -1.5523 3.1548 1.6649
H 1.6698 0.3137 1.0717
H 2.9587 -1.3554 -0.3663

16
COC(=O)c1c[nH]c(C#N)n1 conformer 4, 7.29 kcal/mol
C -1.6449 1.4010 1.4739
O -1.7245 0.0216 1.8584
C -1.0891 -0.9535 1.2062
O -1.3219 -2.1032 1.4846
C -0.0881 -0.6605 0.1479
C 0.4461 -1.6624 -0.6309
N 1.3453 -1.0517 -1.4448
C 1.3313 0.2771 -1.1336
C 2.1683 1.2161 -1.8013
N 2.8636 1.9451 -2.3713
N 0.4754 0.5482 -0.1759
H -1.8517 1.5236 0.4150
H -0.6688 1.8137 1.7025
H -2.4131 1.8910 2.0614
H 0.2534 -2.7184 -0.6464
H 1.9187 -1.4877 -2.1456

COC(=O)c1c[nH]c(C(C)(C)C)n1:

| conformer | shape | energy above the lowest (kcal/mol) |
| --- | --- | --- |
| 1 | C1-O2-C3-O4 0°; O2-C3-C5-C6 -180°; N7-C8-C9-C10 4° | 0.00 |
| 2 | C1-O2-C3-O4 0°; O2-C3-C5-C6 0°; N7-C8-C9-C10 119° | 0.63 |
| 3 | C1-O2-C3-O4 -171°; O2-C3-C5-C6 -172°; N7-C8-C9-C10 -6° | 6.97 |